## Geometry and vibrations (computed, isolated molecules, Å, at the energy minimum)

### CO[C@@H]1C[C@H]([C@@H](CC[C@H]2CCSC2)[Si](C)(C)C)N[C@@H]1O, C15H31NO2SSi

Vibrational wavenumbers, cm⁻¹: 18, 22, 37, 44, 47, 65, 81, 97, 100, 116, 141, 147, 148, 166, 171, 180, 185, 206, 210, 217, 227, 235, 254, 287, 309, 336, 345, 375, 392, 394, 428, 443, 469, 505, 538, 593, 620, 644, 676, 682, 697, 701, 703, 726, 746, 766, 770, 793, 798, 845, 858, 860, 874, 880, 900, 901, 905, 944, 967, 982, 1000, 1024, 1049, 1054, 1062, 1076, 1081, 1106, 1116, 1118, 1140, 1152, 1161, 1177, 1186, 1194, 1215, 1234, 1236, 1241, 1245, 1273, 1275, 1286, 1288, 1290, 1297, 1298, 1305, 1332, 1340, 1341, 1355, 1371, 1377, 1383, 1386, 1392, 1407, 1428, 1458, 1460, 1462, 1469, 1474, 1480, 1481, 1483, 1485, 1489, 1491, 1496, 1502, 1506, 1509, 1518, 2990, 3005, 3009, 3010, 3012, 3016, 3023, 3023, 3025, 3025, 3032, 3045, 3053, 3054, 3056, 3063, 3068, 3073, 3088, 3100, 3104, 3104, 3110, 3113, 3114, 3114, 3118, 3124, 3144, 3573, 3786
Zero-point energy: 281.6 kcal/mol
Entropy at 298.15 K (vibrations below 60 cm^-1 counted as 60): 702.4 J/(mol K)
Rotational constants (GHz): 0.348, 0.150, 0.115

51
C15H31NO2SSi
H -2.84 -3.08 -2.27
H -0.04 3.30 -0.56
C -2.14 -0.59 -0.49
H -0.42 -3.20 0.09
H 1.65 -0.52 2.59
C 2.10 3.32 -0.62
H -1.96 -0.50 -1.56
H -2.43 0.38 -0.10
H 0.86 -2.10 2.54
H 0.22 5.79 0.43
H 1.42 -4.09 0.38
H 3.48 0.31 0.12
H 2.93 2.78 -0.16
C -5.09 -0.61 -1.19
H 1.49 5.93 1.65
C 3.48 -0.74 -0.18
C 0.60 0.62 -0.80
H -0.19 3.86 1.84
Si 1.93 -1.64 0.36
H -5.86 -0.77 -1.94
H -2.86 -3.82 0.01
H 0.35 -1.38 -1.49
C -2.36 -2.94 -0.40
C 0.64 1.52 0.43
O -2.02 -3.18 -1.76
H 2.61 -1.99 2.71
C 0.79 3.00 0.09
H 4.36 -1.20 0.27
S 2.37 5.11 -0.44
C 1.74 -1.54 2.22
C 0.42 -0.88 -0.51
C 0.77 3.90 1.33
C -3.20 -1.68 -0.29
H 1.46 1.23 1.09
C 2.14 -3.44 -0.11
O -4.22 -1.72 -1.26
H 3.13 -3.78 0.18
H -4.56 0.32 -1.42
H -0.22 0.97 -1.45
H 2.05 -3.58 -1.19
C -0.90 -1.16 0.21
H 1.54 3.55 2.02
H 1.51 0.77 -1.38
H 3.60 -0.78 -1.26
C 1.10 5.31 0.86
H 2.07 3.08 -1.68
H -0.84 -0.74 1.22
H -3.64 -1.62 0.71
N -1.20 -2.61 0.36
H -0.28 1.39 1.01
H -5.54 -0.53 -0.20

### CO[C@@H]1C[C@H](C(F)(F)F)CCCO1, C8H13F3O2

Vibrational wavenumbers, cm⁻¹: 57, 75, 90, 121, 159, 168, 210, 239, 277, 282, 313, 351, 381, 419, 483, 505, 567, 573, 597, 637, 701, 803, 847, 873, 902, 920, 958, 997, 1041, 1060, 1079, 1106, 1138, 1145, 1163, 1178, 1186, 1203, 1220, 1252, 1271, 1282, 1303, 1318, 1330, 1357, 1383, 1393, 1405, 1415, 1424, 1437, 1478, 1481, 1494, 1498, 1506, 1521, 1525, 3018, 3023, 3037, 3039, 3042, 3059, 3071, 3084, 3093, 3098, 3102, 3120, 3152
Zero-point energy: 134.4 kcal/mol
Entropy at 298.15 K (vibrations below 60 cm^-1 counted as 60): 461.7 J/(mol K)
Rotational constants (GHz): 1.338, 0.491, 0.403

26
C8H13F3O2
H 1.23 1.23 -3.53
H -1.80 0.14 -1.17
H -0.58 -1.50 2.54
H -1.13 1.11 0.12
F -2.47 -2.58 1.46
H 1.48 -0.13 2.77
H -0.46 -1.85 0.02
C 1.14 -0.47 1.79
C -0.99 -1.02 0.48
C 1.37 1.87 -2.65
C 1.60 0.51 0.74
O 1.46 -0.05 -0.57
H 1.29 2.91 -2.96
C 0.30 0.32 -1.26
H 2.35 1.69 -2.23
O 0.34 1.65 -1.70
F -2.98 -1.85 -0.49
H 2.67 0.72 0.86
F -3.20 -0.57 1.22
C -0.99 0.19 -0.46
H 1.64 -1.42 1.59
H -0.86 0.20 2.23
H 1.07 1.46 0.80
C -0.37 -0.69 1.84
C -2.41 -1.50 0.67
H 0.29 -0.36 -2.12

### CO[C@@H]1C[C@@H](C(F)F)C[C@@H]2CSC[C@@H]2[C@@]1(Br)C(F)(F)F, C12H16BrF5OS

Vibrational wavenumbers, cm⁻¹: 39, 51, 68, 74, 90, 92, 114, 126, 143, 166, 170, 183, 207, 237, 248, 260, 277, 293, 311, 317, 340, 347, 375, 381, 481, 510, 519, 551, 572, 603, 621, 657, 703, 717, 728, 758, 802, 817, 836, 883, 906, 920, 938, 945, 973, 1003, 1028, 1046, 1069, 1074, 1089, 1098, 1142, 1151, 1167, 1170, 1180, 1186, 1192, 1208, 1224, 1236, 1246, 1254, 1266, 1285, 1289, 1310, 1327, 1341, 1354, 1355, 1374, 1396, 1400, 1416, 1425, 1433, 1442, 1482, 1489, 1500, 1500, 1513, 1515, 1518, 3006, 3031, 3034, 3041, 3051, 3063, 3068, 3078, 3092, 3098, 3106, 3122, 3129, 3146, 3147, 3158
Zero-point energy: 175.0 kcal/mol
Entropy at 298.15 K (vibrations below 60 cm^-1 counted as 60): 604.2 J/(mol K)
Rotational constants (GHz): 0.315, 0.221, 0.189

36
C12H16BrF5OS
C 0.90 -1.01 -2.77
C -1.20 1.30 -0.45
H 0.93 -3.35 -0.23
H -2.60 0.53 2.33
F 2.58 1.10 0.39
H -3.00 -1.19 2.28
H 0.57 1.94 0.61
C -1.18 2.61 -1.21
H 1.97 -1.05 -3.00
H -1.40 -0.74 -1.08
C -2.20 -0.48 2.43
C 1.14 -0.68 1.05
F -1.56 3.64 -0.41
H -1.19 0.39 -2.39
H 1.25 0.69 -1.51
C 0.38 -2.51 -0.63
O -1.22 -0.75 1.45
C 1.14 -1.20 -0.40
H -1.78 -0.60 3.43
H 0.37 -0.60 -3.63
C 2.43 0.13 1.30
C -0.37 1.43 0.82
F 3.52 -0.63 1.21
H 0.09 0.32 2.59
F 2.43 0.71 2.50
C -0.10 0.10 1.54
H -0.61 -2.49 -0.20
S 0.28 -2.69 -2.45
Br 1.30 -2.19 2.31
F 0.09 2.90 -1.64
C -0.84 0.14 -1.39
H -2.25 1.16 -0.16
H 2.19 -1.41 -0.63
H -1.82 2.60 -2.09
H -0.90 2.08 1.51
C 0.65 -0.22 -1.49

### CO[C@@H]1C[C@@H](C(F)F)C[C@@H]2CSC[C@H]2[C@]1(Br)C(F)(F)F, C12H16BrF5OS

Vibrational wavenumbers, cm⁻¹: 34, 51, 61, 70, 78, 87, 107, 132, 146, 152, 162, 186, 200, 225, 238, 264, 278, 293, 308, 319, 337, 350, 374, 389, 466, 492, 523, 539, 551, 582, 609, 656, 681, 722, 741, 770, 784, 833, 863, 886, 900, 921, 938, 951, 1006, 1025, 1027, 1049, 1066, 1094, 1109, 1123, 1145, 1150, 1157, 1178, 1186, 1193, 1199, 1213, 1222, 1234, 1237, 1255, 1261, 1284, 1294, 1315, 1327, 1341, 1351, 1361, 1384, 1393, 1397, 1405, 1413, 1425, 1436, 1481, 1488, 1498, 1499, 1504, 1509, 1516, 3005, 3035, 3039, 3044, 3048, 3049, 3059, 3066, 3068, 3085, 3086, 3095, 3117, 3118, 3142, 3147
Zero-point energy: 174.7 kcal/mol
Entropy at 298.15 K (vibrations below 60 cm^-1 counted as 60): 609.5 J/(mol K)
Rotational constants (GHz): 0.317, 0.221, 0.183

36
C12H16BrF5OS
H -2.33 1.20 0.10
H -2.30 -1.12 -1.16
H 0.07 2.71 2.77
F 2.80 1.23 2.10
Br 2.69 0.69 -1.07
S 1.21 -3.57 -1.30
C -1.51 -0.67 -0.57
H 0.23 1.53 -1.50
H 2.25 -2.84 0.76
H 0.21 -0.82 -1.90
C -1.65 0.86 -0.68
C -2.32 1.24 -1.98
F 1.84 -0.62 2.65
H -1.29 1.69 3.30
H 0.37 -1.52 1.04
C 1.94 -2.35 -0.16
H -0.90 -2.91 -2.23
C -0.35 1.64 -0.58
C 0.89 -1.25 0.12
C -0.75 2.06 2.44
H 1.14 2.15 0.86
F -3.58 0.72 -2.04
C 2.45 0.02 1.65
F -1.64 0.73 -3.05
H -2.40 2.32 -2.13
H -1.04 -3.20 -0.49
O -0.24 0.93 1.75
F 3.58 -0.65 1.40
H -1.70 -0.95 0.47
H -0.59 2.70 -0.51
C 0.53 1.28 0.62
H 2.83 -1.95 -0.64
H -1.42 2.65 1.81
C 1.53 0.12 0.40
C -0.41 -2.76 -1.27
C -0.17 -1.28 -0.99